Tautomers (computed, isolated molecules, 298.15 K, ±0.015 eV)

| tautomer A | tautomer B | ΔH (A to B) (eV) | ΔG (A to B) (eV) | B at equilibrium (%) |
| --- | --- | --- | --- | --- |
| O=CCC=CCCO | OC=CC=CCCO | 0.185 | 0.239 | <1 |
| O=CCC=CCCl | OC=CC=CCCl | 0.147 | 0.163 | <1 |